Bond dissociation enthalpy by substituent, calculated (isolated molecules, 298.15 K, machine-learned potential, ±0.02 eV)

substituent: molecule, product, bond dissociation enthalpy (eV)
- phenyl: CS(=O)(=O)OCCCCc1ccccc1, [CH2]CCOS(C)(=O)=O + [CH2]c1ccccc1, 3.398
- amino: CS(=O)(=O)OCCCCN, [CH2]CCOS(C)(=O)=O + [CH2]N, 3.615
- formyl: CS(=O)(=O)OCCCCC=O, [CH2]CCOS(C)(=O)=O + [CH2]C=O, 3.663
- ethyl: CCCCCCOS(C)(=O)=O, [CH2]CC + [CH2]CCOS(C)(=O)=O, 3.868
- chloro: CS(=O)(=O)OCCCCCl, [CH2]CCOS(C)(=O)=O + [CH2]Cl, 3.893
- H: CCCCOS(C)(=O)=O, [CH3] + [CH2]CCOS(C)(=O)=O, 3.897
- acetoxy: CC(=O)OCCCCOS(C)(=O)=O, [CH2]OC(C)=O + [CH2]CCOS(C)(=O)=O, 3.952
- methylsulfonyl: CS(=O)(=O)CCCCOS(C)(=O)=O, [CH2]S(C)(=O)=O + [CH2]CCOS(C)(=O)=O, 4.107